Geometry and vibrations of CC(=O)C[C@H]1N[C@@H]1CC(=O)O, C7H11NO3, calculated (gas phase, Å, at the energy minimum)

22
C7H11NO3
C 0.4696 -1.9648 -0.7913
H -1.6537 -1.1121 0.7358
O -1.0472 2.4972 -1.1323
C -0.6835 2.1035 -0.0421
H -2.5500 1.3453 0.6461
H 1.1640 3.1782 -0.0929
H -0.2672 -2.7386 -0.5746
H -1.6800 0.3488 -1.7841
H 2.8032 -3.2165 0.9763
C -1.4961 1.0714 0.7067
H 0.8991 -2.2139 -1.7634
H 0.3772 3.1091 1.5028
C 0.6024 2.5513 0.5924
N -1.5484 -0.5470 -1.3215
C -1.2990 -0.3062 0.1045
O 2.1102 -3.2636 0.3057
H -1.2001 1.0410 1.7551
H 1.1884 1.6786 0.8860
H 0.4835 0.2046 -1.0657
C -0.1767 -0.6132 -0.8049
O 1.9388 -1.1194 0.9259
C 1.5654 -2.0337 0.2355

Harmonic vibrations (cm^-1): 41, 44, 59, 87, 135, 151, 188, 264, 286, 372, 377, 450, 501, 520, 524, 632, 658, 662, 784, 819, 849, 894, 933, 963, 972, 1017, 1031, 1071, 1108, 1133, 1169, 1183, 1195, 1218, 1258, 1287, 1297, 1314, 1344, 1385, 1402, 1419, 1465, 1473, 1487, 1488, 1509, 1761, 1806, 3036, 3053, 3059, 3105, 3106, 3108, 3140, 3158, 3163, 3482, 3771
Zero-point energy: 473.5 kJ/mol
Entropy at 298.15 K (vibrations below 60 cm^-1 counted as 60): 449.2 J/(mol K)
Rotational constants (GHz): 1.969, 0.643, 0.546